**Deprotonation enthalpies (calculated, isolated molecules, 298.15 K, ±0.02 eV)**

**CC(=O)CC(N)CC(C)C**

ion formed	atom	deprotonation enthalpy (eV)
CC(=O)[CH-]C(N)CC(C)C	C	15.662
[CH2-]C(=O)CC(N)CC(C)C	C	15.751
CC(=O)CC([NH-])CC(C)C	N	16.694

**NC1Cc2ccncc2C1**

ion formed	atom	deprotonation enthalpy (eV)
[NH-]C1Cc2ccncc2C1	N	16.678

**C#Cc1cc(C)cc(C(C)(C)C)c1**

ion formed	atom	deprotonation enthalpy (eV)
[C-]#Cc1cc(C)cc(C(C)(C)C)c1	C	16.128

**CC(=O)Oc1cnc(Cc2ccccc2)cn1**

ion formed	atom	deprotonation enthalpy (eV)
[CH2-]C(=O)Oc1cnc(Cc2ccccc2)cn1	C	15.389

**CC(=O)OCC(CN)CF**

ion formed	atom	deprotonation enthalpy (eV)
[CH2-]C(=O)OCC(CN)CF	C	15.903
CC(=O)OCC(C[NH-])CF	N	16.684

**N#CCC(CC=O)Cc1ccc([N+](=O)[O-])cc1**

ion formed	atom	deprotonation enthalpy (eV)
N#CCC([CH-]C=O)Cc1ccc([N+](=O)[O-])cc1	C	14.843
N#C[CH-]C(CC=O)Cc1ccc([N+](=O)[O-])cc1	C	15.502

**Nc1cc[nH]c(=O)n1**

ion formed	atom	deprotonation enthalpy (eV)
Nc1cc[n-]c(=O)n1	N	14.984
[NH-]c1cc[nH]c(=O)n1	N	15.084